Geometry, computed (isolated molecules, Å, at the energy minimum)

16
C5H4N6O
H 1.8976 0.2486 3.4374
C -0.2532 -0.0921 -0.4248
H -0.4429 1.6710 -1.6556
N 0.3663 -1.6250 1.5068
H -1.9582 0.0614 -3.7363
C -0.0611 1.2583 -0.7394
N 1.0138 -1.3955 2.6041
C -0.9430 -1.1244 -1.1981
C 0.9627 0.5454 1.5307
C 0.3082 -0.4446 0.8034
N 0.5910 2.1589 0.0305
N 1.1226 1.8212 1.1913
O -1.4868 0.1949 -2.9105
N 1.3854 -0.1014 2.6471
N -1.5283 -1.0683 -2.3370
H -0.9740 -2.1085 -0.7495

Structure: O/N=C\c1cnnc2[nH]nnc12